Bond strengths, calculated (isolated molecules, 298.15 K, machine-learned potential, ±0.5 kcal/mol):

C=CC(N)C(=O)NCCC(C)=O:

bond	radicals formed	bond dissociation enthalpy (kcal/mol)
C-C	[CH]=C + CC(=O)CCNC(=O)[CH]N	82.8
C-N	C=C[CH]C(=O)NCCC(C)=O + [NH2]	68.8
C-C	C=C[CH]N + CC(=O)CCN[C]=O	66.7
C-N	C=CC(N)[C]=O + CC(=O)CC[NH]	99.5
C-N	C=CC(N)C([NH])=O + [CH2]CC(C)=O	100.3
C-C	[CH2]NC(=O)C(N)C=C + [CH2]C(C)=O	78.8
C-C	[CH2]CNC(=O)C(N)C=C + C[C]=O	85.7
C-C	C=CC(N)C(=O)NCC[C]=O + [CH3]	85.2
C-H	[CH]=CC(N)C(=O)NCCC(C)=O + [H]	111.7
C-H	C=[C]C(N)C(=O)NCCC(C)=O + [H]	109.6
C-H	C=C[C](N)C(=O)NCCC(C)=O + [H]	73.9
N-H	C=CC([NH])C(=O)NCCC(C)=O + [H]	100.8
N-H	C=CC(N)C(=O)[N]CCC(C)=O + [H]	111.3
C-H	C=CC(N)C(=O)N[CH]CC(C)=O + [H]	95.4
C-H	C=CC(N)C(=O)NC[CH]C(C)=O + [H]	94.6
C-H	[CH2]C(=O)CCNC(=O)C(N)C=C + [H]	98.5

C=CC(N)C(=O)NCCc1ccccc1:

bond	radicals formed	bond dissociation enthalpy (kcal/mol)
C-C	[CH]=C + N[CH]C(=O)NCCc1ccccc1	84.5
C-N	C=C[CH]C(=O)NCCc1ccccc1 + [NH2]	72.4
C-C	C=C[CH]N + O=[C]NCCc1ccccc1	68.5
C-N	C=CC(N)[C]=O + [NH]CCc1ccccc1	100.3
C-N	C=CC(N)C([NH])=O + [CH2]Cc1ccccc1	101.5
C-C	[CH2]NC(=O)C(N)C=C + [CH2]c1ccccc1	72.8
C-C	[CH2]CNC(=O)C(N)C=C + [c]1ccccc1	105.3
C-H	[CH]=CC(N)C(=O)NCCc1ccccc1 + [H]	110.7
C-H	C=[C]C(N)C(=O)NCCc1ccccc1 + [H]	109.8
C-H	C=C[C](N)C(=O)NCCc1ccccc1 + [H]	75.8
N-H	C=CC([NH])C(=O)NCCc1ccccc1 + [H]	101.5
N-H	C=CC(N)C(=O)[N]CCc1ccccc1 + [H]	111.5
C-H	C=CC(N)C(=O)N[CH]Cc1ccccc1 + [H]	94.1
C-H	C=CC(N)C(=O)NC[CH]c1ccccc1 + [H]	91.6
C-H	C=CC(N)C(=O)NCCc1[c]cccc1 + [H]	112.4
C-H	C=CC(N)C(=O)NCCc1c[c]ccc1 + [H]	112.5
C-H	C=CC(N)C(=O)NCCc1cc[c]cc1 + [H]	112.9

C=CC(N)C(=O)NCCl:

bond	radicals formed	bond dissociation enthalpy (kcal/mol)
C-C	[CH]=C + N[CH]C(=O)NCCl	84.0
C-N	C=C[CH]C(=O)NCCl + [NH2]	70.0
C-C	C=C[CH]N + O=[C]NCCl	68.9
C-N	C=CC(N)[C]=O + [NH]CCl	97.8
C-N	C=CC(N)C([NH])=O + [CH2]Cl	97.8
C-Cl	[CH2]NC(=O)C(N)C=C + [Cl]	77.8
C-H	[CH]=CC(N)C(=O)NCCl + [H]	111.8
C-H	C=[C]C(N)C(=O)NCCl + [H]	110.3
C-H	C=C[C](N)C(=O)NCCl + [H]	75.6
N-H	C=CC([NH])C(=O)NCCl + [H]	101.4
N-H	C=CC(N)C(=O)[N]CCl + [H]	112.2
C-H	C=CC(N)C(=O)N[CH]Cl + [H]	94.7

C=CC(N)C(=O)NCN:

bond	radicals formed	bond dissociation enthalpy (kcal/mol)
C-C	[CH]=C + N[CH]C(=O)NCN	87.8
C-N	C=C[CH]C(=O)NCN + [NH2]	71.2
C-C	C=C[CH]N + NCN[C]=O	67.4
C-N	C=CC(N)[C]=O + [NH]CN	98.5
C-N	C=CC(N)C([NH])=O + [CH2]N	95.3
C-N	[CH2]NC(=O)C(N)C=C + [NH2]	82.5
C-H	[CH]=CC(N)C(=O)NCN + [H]	110.6
C-H	C=[C]C(N)C(=O)NCN + [H]	110.2
C-H	C=C[C](N)C(=O)NCN + [H]	75.1
N-H	C=CC([NH])C(=O)NCN + [H]	101.1
N-H	C=CC(N)C(=O)[N]CN + [H]	110.9
C-H	C=CC(N)C(=O)N[CH]N + [H]	93.4
N-H	C=CC(N)C(=O)NC[NH] + [H]	102.2